# Vibrations of C[Si](C)(C)[C@@H]1CCC=C1c1ccncc1, C13H19NSi, calculated (gas phase, harmonic)

Harmonic vibrations (cm^-1): 32, 38, 63, 113, 141, 148, 149, 157, 178, 184, 199, 210, 219, 243, 273, 284, 364, 386, 426, 465, 570, 626, 655, 665, 677, 678, 684, 699, 709, 751, 768, 779, 810, 844, 856, 861, 866, 871, 882, 900, 930, 978, 985, 1003, 1006, 1012, 1039, 1064, 1090, 1108, 1133, 1202, 1229, 1240, 1243, 1262, 1286, 1288, 1292, 1296, 1314, 1337, 1343, 1372, 1443, 1456, 1458, 1460, 1469, 1470, 1475, 1493, 1510, 1531, 1593, 1642, 1666, 3022, 3024, 3025, 3025, 3026, 3047, 3078, 3093, 3105, 3107, 3108, 3109, 3111, 3115, 3169, 3172, 3192, 3199, 3201
Zero-point energy: 7.815 eV
Entropy at 298.15 K (vibrations below 60 cm^-1 counted as 60): 534.8 J/(mol K)
Rotational constants (GHz): 0.856, 0.388, 0.322